Heats of reaction (calculated, isolated molecules, 298.15 K, ±0.03 eV)

reaction: type | heat of reaction (eV) | Gibbs energy of reaction (eV)
NC(=O)c1cccc(S(=O)(=O)NC(Cl)CO)c1 + hydrogen chloride, Cl → NC(=O)c1cccc(S(=O)(=O)NCCO)c1 + chlorine, ClCl: reverse of the chlorination of a saturated carbon | 1.379 | 1.330
Cc1cccc(S(=O)(=O)NCCO)c1 + formamide, NC=O → NC(=O)c1cccc(S(=O)(=O)NCCO)c1 + methane, C: reverse of the exchange of groups with methane | -0.326 | -0.213
NC(=O)c1cccc(S(=O)(=O)NCC(O)Cl)c1 + hydrogen chloride, Cl → NC(=O)c1cccc(S(=O)(=O)NCCO)c1 + chlorine, ClCl: reverse of the chlorination of a saturated carbon | 1.472 | 1.417
CCNS(=O)(=O)c1cccc(C(N)=O)c1 + methanol, CO → NC(=O)c1cccc(S(=O)(=O)NCCO)c1 + methane, C: reverse of the exchange of groups with methane | -0.291 | -0.187
NC(Cl)c1cccs1 + hydrogen chloride, Cl → 2-aminomethylthiophene, NCc1cccs1 + chlorine, ClCl: reverse of the chlorination of a saturated carbon | 1.426 | 1.388
NCc1ccc([N+](=O)[O-])s1 + water, O → 2-aminomethylthiophene, NCc1cccs1 + nitric acid, O[N+](=O)[O-]: reverse of the nitration of the aromatic ring with nitric acid | 1.159 | 1.101
NCc1sccc1[N+](=O)[O-] + water, O → 2-aminomethylthiophene, NCc1cccs1 + nitric acid, O[N+](=O)[O-]: reverse of the nitration of the aromatic ring with nitric acid | 1.301 | 1.210
NCc1sccc1Cl + hydrogen chloride, Cl → 2-aminomethylthiophene, NCc1cccs1 + chlorine, ClCl: reverse of the chlorination of the aromatic ring | 1.250 | 1.224
CC(N)(CC#N)C(N)=O → CC(N)(C#N)CC#N + water, O: reverse of the addition of water to the C≡N bond | 1.046 | 0.544
CC(N)(C#N)CC(N)=O → CC(N)(C#N)CC#N + water, O: reverse of the addition of water to the C≡N bond | 0.875 | 0.371
N#CCC(N)(C#N)CCl + hydrogen chloride, Cl → CC(N)(C#N)CC#N + chlorine, ClCl: reverse of the chlorination of a saturated carbon | 1.120 | 1.092
CC(N)(C#N)C(Cl)C#N + hydrogen chloride, Cl → CC(N)(C#N)CC#N + chlorine, ClCl: reverse of the chlorination of a saturated carbon | 0.989 | 0.957